## Isomers (calculated, isolated molecules, 298.15 K)

### C10H14 (±0.009 eV)

| isomer | enthalpy above the lowest of these (eV) |
| --- | --- |
| C#C[C@H]1C[C@@H]2CCC[C@H]1C2 | 0.000 |
| C#C[C@H]1C[C@H]2CCC[C@@H]1C2 | 0.002 |

### C14H18FN5O (±0.04 eV)

| isomer | enthalpy above the lowest of these (eV) |
| --- | --- |
| CC[C@](C)(CNCc1ccncn1)C(=O)c1c[nH]c(F)n1 | 0.000 |
| CN(c1nonc1F)[C@H]1NC[C@@H]1CCCc1ccccn1 | 3.555 |